## Conformers of C[C@@H](N)Oc1ccccc1N (computed, isolated molecules, atoms numbered as in the SMILES, hydrogens last, ±0.4 kJ/mol)

conformer  shape                                                                       ΔE (kJ/mol)
1          C1-C2-N3-H16 57°; C1-C2-O4-C5 170°; C2-O4-C5-C6 -11°; C9-C10-N11-H22 -160°  0.00
2          C1-C2-N3-H16 56°; C1-C2-O4-C5 170°; C2-O4-C5-C6 -10°; C9-C10-N11-H22 162°   0.63
3          C1-C2-N3-H16 54°; C1-C2-O4-C5 -81°; C2-O4-C5-C6 84°; C9-C10-N11-H22 27°     6.45
4          C1-C2-N3-H16 59°; C1-C2-O4-C5 115°; C2-O4-C5-C6 -90°; C9-C10-N11-H22 -151°  9.75
5          C1-C2-N3-H16 -69°; C1-C2-O4-C5 160°; C2-O4-C5-C6 11°; C9-C10-N11-H22 -31°   14.31